## Computed enthalpies of homolysis (gas phase, 298.15 K, ±2 kJ/mol)

### CC(C)C=CCBr

bond	radicals formed	enthalpy of homolysis (kJ/mol)
C-H	CC(C)[C]=CCBr + [H] (hydrogen atom)	455
C-H	CC(C)C=[C]CBr + [H] (hydrogen atom)	449
C-H	[CH2]C(C)C=CCBr + [H] (hydrogen atom)	427
C-C	[CH]=CC(C)C + [CH2]Br	424
C-C	C[CH]C (isopropyl radical) + [CH]=CCBr	420
C-H	CC(C)C=C[CH]Br + [H] (hydrogen atom)	359
C-H	C[C](C)C=CCBr + [H] (hydrogen atom)	343
C-C	[CH3] (methyl radical) + C[CH]C=CCBr	306
C-Br	[CH2]C=CC(C)C + [Br] (bromine atom)	238

### CC(C)C=CCC(=O)O

bond	radicals formed	enthalpy of homolysis (kJ/mol)
C-H	CC(C)C=[C]CC(=O)O + [H] (hydrogen atom)	462
O-H	CC(C)C=CCC([O])=O + [H] (hydrogen atom)	458
C-O	CC(C)C=CC[C]=O + [OH] (hydroxyl radical)	456
C-H	CC(C)[C]=CCC(=O)O + [H] (hydrogen atom)	454
C-H	[CH2]C(C)C=CCC(=O)O + [H] (hydrogen atom)	427
C-C	C[CH]C (isopropyl radical) + [CH]=CCC(=O)O	417
C-C	[CH]=CC(C)C + [CH2]C(=O)O	405
C-H	C[C](C)C=CCC(=O)O + [H] (hydrogen atom)	350
C-H	CC(C)C=C[CH]C(=O)O + [H] (hydrogen atom)	340
C-C	[CH2]C=CC(C)C + O=[C]O	327
C-C	[CH3] (methyl radical) + C[CH]C=CCC(=O)O	312

### CC(C)C=CCC(C)(C)C

bond	radicals formed	enthalpy of homolysis (kJ/mol)
C-H	CC(C)[C]=CCC(C)(C)C + [H] (hydrogen atom)	454
C-H	CC(C)C=[C]CC(C)(C)C + [H] (hydrogen atom)	450
C-H	[CH2]C(C)(C)CC=CC(C)C + [H] (hydrogen atom)	429
C-H	[CH2]C(C)C=CCC(C)(C)C + [H] (hydrogen atom)	426
C-C	[CH]=CC(C)C + [CH2]C(C)(C)C	424
C-C	C[CH]C (isopropyl radical) + [CH]=CCC(C)(C)C	416
C-H	CC(C)C=C[CH]C(C)(C)C + [H] (hydrogen atom)	370
C-C	C[C](C)CC=CC(C)C + [CH3] (methyl radical)	366
C-H	C[C](C)C=CCC(C)(C)C + [H] (hydrogen atom)	347
C-C	[CH3] (methyl radical) + C[CH]C=CCC(C)(C)C	311
C-C	[CH2]C=CC(C)C + C[C](C)C (tert-butyl radical)	303

### CC(C)C=CCCN

bond	radicals formed	enthalpy of homolysis (kJ/mol)
C-H	CC(C)[C]=CCCN + [H] (hydrogen atom)	454
C-H	CC(C)C=[C]CCN + [H] (hydrogen atom)	452
C-H	[CH2]C(C)C=CCCN + [H] (hydrogen atom)	427
C-C	[CH]=CC(C)C + [CH2]CN	425
N-H	CC(C)C=CCC[NH] + [H] (hydrogen atom)	419
C-C	C[CH]C (isopropyl radical) + [CH]=CCCN	416
C-H	CC(C)C=CC[CH]N + [H] (hydrogen atom)	383
C-H	CC(C)C=C[CH]CN + [H] (hydrogen atom)	365
C-N	[CH2]CC=CC(C)C + [NH2] (amino radical)	361
C-H	C[C](C)C=CCCN + [H] (hydrogen atom)	348
C-C	[CH3] (methyl radical) + C[CH]C=CCCN	312
C-C	[CH2]C=CC(C)C + [CH2]N	286

### CC(C)C=CCS(C)(=O)=O

bond	radicals formed	enthalpy of homolysis (kJ/mol)
C-H	CC(C)C=[C]CS(C)(=O)=O + [H] (hydrogen atom)	459
C-H	CC(C)[C]=CCS(C)(=O)=O + [H] (hydrogen atom)	454
C-C	[CH]=CC(C)C + [CH2]S(C)(=O)=O	440
C-H	[CH2]S(=O)(=O)CC=CC(C)C + [H] (hydrogen atom)	438
C-H	[CH2]C(C)C=CCS(C)(=O)=O + [H] (hydrogen atom)	427
C-C	C[CH]C (isopropyl radical) + [CH]=CCS(C)(=O)=O	420
C-H	CC(C)C=C[CH]S(C)(=O)=O + [H] (hydrogen atom)	368
C-H	C[C](C)C=CCS(C)(=O)=O + [H] (hydrogen atom)	345
C-C	[CH3] (methyl radical) + C[CH]C=CCS(C)(=O)=O	310
C-S	CC(C)C=CC[S](=O)=O + [CH3] (methyl radical)	302
C-S	[CH2]C=CC(C)C + C[S](=O)=O	246

### CC(C)C=CCc1ccccc1

bond	radicals formed	enthalpy of homolysis (kJ/mol)
C-H	CC(C)C=CCc1cc[c]cc1 + [H] (hydrogen atom)	472
C-H	CC(C)C=CCc1[c]cccc1 + [H] (hydrogen atom)	471
C-H	CC(C)C=CCc1c[c]ccc1 + [H] (hydrogen atom)	471
C-H	CC(C)[C]=CCc1ccccc1 + [H] (hydrogen atom)	455
C-H	CC(C)C=[C]Cc1ccccc1 + [H] (hydrogen atom)	453
C-H	[CH2]C(C)C=CCc1ccccc1 + [H] (hydrogen atom)	427
C-C	C[CH]C (isopropyl radical) + [CH]=CCc1ccccc1	417
C-C	[CH]=CC(C)C + [CH2]c1ccccc1 (benzyl radical)	372
C-C	[CH2]C=CC(C)C + [c]1ccccc1 (phenyl radical)	370
C-H	C[C](C)C=CCc1ccccc1 + [H] (hydrogen atom)	348
C-H	CC(C)C=C[CH]c1ccccc1 + [H] (hydrogen atom)	341
C-C	[CH3] (methyl radical) + C[CH]C=CCc1ccccc1	312

### CC(C)CC=CC#N

bond	radicals formed	enthalpy of homolysis (kJ/mol)
C-C	[CH]=CCC(C)C + [C]#N	560
C-H	CC(C)C[C]=CC#N + [H] (hydrogen atom)	459
C-H	CC(C)CC=[C]C#N + [H] (hydrogen atom)	449
C-C	[CH2]C(C)C + [CH]=CC#N	442
C-H	[CH2]C(C)CC=CC#N + [H] (hydrogen atom)	428
C-H	C[C](C)CC=CC#N + [H] (hydrogen atom)	407
C-C	[CH3] (methyl radical) + C[CH]CC=CC#N	372
C-H	CC(C)[CH]C=CC#N + [H] (hydrogen atom)	351
C-C	C[CH]C (isopropyl radical) + [CH2]C=CC#N	301

### CC(C)CC=CC(=O)N=[N+]=[N-]

bond	radicals formed	enthalpy of homolysis (kJ/mol)
C-H	CC(C)CC=[C]C(=O)N=[N+]=[N-] + [H] (hydrogen atom)	472
C-H	CC(C)C[C]=CC(=O)N=[N+]=[N-] + [H] (hydrogen atom)	453
C-C	[CH2]C(C)C + [CH]=CC(=O)N=[N+]=[N-]	433
C-C	[CH]=CCC(C)C + [N-]=[N+]=N[C]=O	433
C-H	[CH2]C(C)CC=CC(=O)N=[N+]=[N-] + [H] (hydrogen atom)	426
C-H	C[C](C)CC=CC(=O)N=[N+]=[N-] + [H] (hydrogen atom)	407
C-C	[CH3] (methyl radical) + C[CH]CC=CC(=O)N=[N+]=[N-]	372
C-H	CC(C)[CH]C=CC(=O)N=[N+]=[N-] + [H] (hydrogen atom)	360
C-N	CC(C)CC=C[C]=O + [N]=[N+]=[N-]	327
C-C	C[CH]C (isopropyl radical) + [CH2]C=CC(=O)N=[N+]=[N-]	299